**Deprotonation enthalpies (calculated, isolated molecules, 298.15 K, machine-learned potential, ±0.5 kcal/mol)**

**C#CCC1NC1CC#N**

ion formed: atom | deprotonation enthalpy (kcal/mol)
- C#CCC1NC1[CH-]C#N: C | 363.8
- [C-]#CCC1NC1CC#N: C | 366.4
- C#CCC1[N-]C1CC#N: N | 369.2

**C=C(C)C1NC1CC#N**

- C=C(C)C1NC1[CH-]C#N: C | 362.6
- C=C(C)C1[N-]C1CC#N: N | 369.7

**C=C(C)C1NC1SC**

- C=C(C)C1[N-]C1SC: N | 368.3

**C=CC1NC1C#N**

- C=CC1[N-]C1C#N: N | 362.6
- C=CC1N[C-]1C#N: C | 370.1